Relaxed molecules, calculated positions (Å). Atoms in the order of the SMILES, hydrogens last

## CC(=O)Cc1ccc(CN)cc1

Bonds of each atom but hydrogen, with their lengths:
C1: C2 1.506, H13 1.084, H14 1.091, H15 1.090
C2: C1 1.506, O3 1.211, C4 1.519
O3: C2 1.211
C4: C2 1.519, C5 1.509, H16 1.091, H17 1.088
C5: C4 1.509, C6 1.393, C12 1.393
C6: C5 1.393, C7 1.389, H18 1.084
C7: C6 1.389, C8 1.393, H19 1.083
C8: C7 1.393, C9 1.508, C11 1.392
C9: C8 1.508, N10 1.461, H20 1.092, H21 1.096
N10: C9 1.461, H22 1.013, H23 1.011
C11: C8 1.392, C12 1.392, H24 1.080
C12: C5 1.393, C11 1.392, H25 1.083

Double bond: C2=O3
Aromatic bonds: C5:C6, C5:C12, C6:C7, C7:C8, C8:C11, C11:C12

Angles: C1–C2–O3 122°, C1–C2–C4 116°, O3–C2–C4 121°, C2–C4–C5 110°, C4–C5–C6 120°, C4–C5–C12 121°, C6–C5–C12 119°, C5–C6–C7 121°, C6–C7–C8 121°, C7–C8–C9 120°, C7–C8–C11 119°, C9–C8–C11 121°, C8–C9–N10 111°, C8–C11–C12 120°, C5–C12–C11 121°

atom,x (Å),y (Å),z (Å)
C1,0.132,-3.598,-0.374
C2,1.137,-2.985,0.566
O3,1.331,-3.419,1.680
C4,1.882,-1.763,0.057
C5,0.972,-0.559,0.078
C6,0.526,-0.045,1.294
C7,-0.327,1.051,1.327
C8,-0.763,1.654,0.149
C9,-1.718,2.820,0.197
N10,-1.426,3.787,-0.858
C11,-0.319,1.141,-1.067
C12,0.538,0.045,-1.100
H13,-0.446,-4.356,0.143
H14,0.658,-4.049,-1.217
H15,-0.525,-2.827,-0.776
H16,2.229,-1.942,-0.962
H17,2.743,-1.609,0.704
H18,0.854,-0.506,2.219
H19,-0.655,1.444,2.281
H20,-2.734,2.456,0.031
H21,-1.695,3.245,1.207
H22,-0.522,4.214,-0.695
H23,-2.110,4.532,-0.849
H24,-0.640,1.613,-1.984
H25,0.878,-0.339,-2.054

## CC#CC(=N)CCOC

Bonds of each atom but hydrogen, with their lengths:
C1: C2 1.458, H10 1.089, H11 1.088, H12 1.088
C2: C1 1.458, C3 1.209
C3: C2 1.209, C4 1.442
C4: C3 1.442, N5 1.280, C6 1.504
N5: C4 1.280, H13 1.019
C6: C4 1.504, C7 1.512, H14 1.088, H15 1.093
C7: C6 1.512, O8 1.409, H16 1.097, H17 1.096
O8: C7 1.409, C9 1.407
C9: O8 1.407, H18 1.094, H19 1.096, H20 1.086

Double bond: C4=N5
Triple bond: C2#C3

Angles: C1–C2–C3 179°, C2–C3–C4 179°, C3–C4–N5 123°, C3–C4–C6 117°, N5–C4–C6 120°, C4–C6–C7 113°, C6–C7–O8 108°, C7–O8–C9 112°

atom,x (Å),y (Å),z (Å)
C1,3.185,-1.378,-0.131
C2,1.754,-1.356,0.148
C3,0.566,-1.353,0.371
C4,-0.850,-1.331,0.643
N5,-1.628,-2.320,0.411
C6,-1.409,-0.077,1.257
C7,-0.989,1.176,0.522
O8,-1.464,1.090,-0.802
C9,-1.053,2.194,-1.572
H10,3.736,-1.734,0.738
H11,3.544,-0.381,-0.378
H12,3.403,-2.039,-0.967
H13,-1.096,-3.093,0.015
H14,-2.493,-0.170,1.269
H15,-1.054,-0.005,2.288
H16,0.104,1.272,0.521
H17,-1.404,2.061,1.018
H18,0.038,2.251,-1.627
H19,-1.432,3.133,-1.153
H20,-1.455,2.062,-2.572

## C=C[C@@H](S/C=C/[C@@H]1CO1)c1ccc(C)cc1

Bonds of each atom but hydrogen, with their lengths:
C1: C2 1.331, H17 1.080, H18 1.083
C2: C1 1.331, C3 1.499, H19 1.083
C3: C2 1.499, S4 1.836, C10 1.507, H20 1.090
S4: C3 1.836, C5 1.751
C5: S4 1.751, C6 1.336, H21 1.084
C6: C5 1.336, C7 1.480, H22 1.085
C7: C6 1.480, C8 1.469, O9 1.424, H23 1.085
C8: C7 1.469, O9 1.428, H24 1.083, H25 1.083
O9: C7 1.424, C8 1.428
C10: C3 1.507, C11 1.389, C16 1.397
C11: C10 1.389, C12 1.394, H26 1.084
C12: C11 1.394, C13 1.389, H27 1.082
C13: C12 1.389, C14 1.503, C15 1.397
C14: C13 1.503, H28 1.090, H29 1.090, H30 1.088
C15: C13 1.397, C16 1.386, H31 1.083
C16: C10 1.397, C15 1.386, H32 1.082

Double bonds: C1=C2, C5=C6
Aromatic bonds: C10:C11, C10:C16, C11:C12, C12:C13, C13:C15, C15:C16

Angles: C1–C2–C3 123°, C2–C3–S4 106°, C2–C3–C10 113°, S4–C3–C10 112°, C3–S4–C5 101°, S4–C5–C6 122°, C5–C6–C7 123°, C6–C7–C8 121°, C6–C7–O9 117°, C8–C7–O9 59°, C7–C8–O9 59°, C7–O9–C8 62°, C3–C10–C11 120°, C3–C10–C16 121°, C11–C10–C16 119°, C10–C11–C12 121°, C11–C12–C13 121°, C12–C13–C14 121°, C12–C13–C15 118°, C14–C13–C15 121°, C13–C15–C16 121°, C10–C16–C15 121°

atom,x (Å),y (Å),z (Å)
C1,2.068,-0.175,-3.939
C2,1.350,0.489,-3.036
C3,1.208,0.049,-1.610
S4,2.211,1.217,-0.610
C5,1.759,0.738,1.012
C6,2.652,0.659,2.002
C7,2.268,0.368,3.401
C8,1.756,-0.952,3.793
O9,0.882,0.169,3.659
C10,-0.229,-0.002,-1.160
C11,-0.786,-1.207,-0.751
C12,-2.113,-1.273,-0.329
C13,-2.911,-0.136,-0.306
C14,-4.335,-0.191,0.172
C15,-2.347,1.074,-0.719
C16,-1.027,1.144,-1.137
H17,2.147,0.172,-4.959
H18,2.595,-1.084,-3.678
H19,0.835,1.402,-3.310
H20,1.653,-0.940,-1.496
H21,0.705,0.583,1.211
H22,3.707,0.819,1.808
H23,2.780,0.947,4.163
H24,1.894,-1.308,4.806
H25,1.647,-1.704,3.022
H26,-0.179,-2.105,-0.758
H27,-2.525,-2.222,-0.012
H28,-4.444,0.324,1.126
H29,-5.006,0.290,-0.539
H30,-4.663,-1.220,0.306
H31,-2.950,1.974,-0.705
H32,-0.602,2.096,-1.425

## CC#C/C=C/Cc1cccs1

Bonds of each atom but hydrogen, with their lengths:
C1: C2 1.459, H12 1.090, H13 1.088, H14 1.088
C2: C1 1.459, C3 1.209
C3: C2 1.209, C4 1.425
C4: C3 1.425, C5 1.340, H15 1.085
C5: C4 1.340, C6 1.496, H16 1.084
C6: C5 1.496, C7 1.500, H17 1.093, H18 1.092
C7: C6 1.500, C8 1.366, S11 1.723
C8: C7 1.366, C9 1.422, H19 1.080
C9: C8 1.422, C10 1.364, H20 1.079
C10: C9 1.364, S11 1.713, H21 1.076
S11: C7 1.723, C10 1.713

Double bond: C4=C5
Triple bond: C2#C3
Aromatic bonds: C7:C8, C7:S11, C8:C9, C9:C10, C10:S11

Angles: C1–C2–C3 179°, C2–C3–C4 179°, C3–C4–C5 124°, C4–C5–C6 123°, C5–C6–C7 113°, C6–C7–C8 128°, C6–C7–S11 121°, C8–C7–S11 111°, C7–C8–C9 113°, C8–C9–C10 112°, C9–C10–S11 112°, C7–S11–C10 92°

atom,x (Å),y (Å),z (Å)
C1,0.119,4.943,-1.286
C2,-0.292,3.551,-1.133
C3,-0.621,2.395,-1.005
C4,-1.044,1.043,-0.851
C5,-0.208,-0.004,-0.852
C6,-0.662,-1.419,-0.677
C7,-0.050,-2.081,0.522
C8,0.596,-3.283,0.588
C9,1.033,-3.612,1.901
C10,0.711,-2.648,2.811
S11,-0.116,-1.340,2.076
H12,0.620,5.093,-2.242
H13,0.807,5.231,-0.494
H14,-0.743,5.605,-1.247
H15,-2.108,0.873,-0.727
H16,0.857,0.165,-0.963
H17,-0.382,-2.011,-1.552
H18,-1.752,-1.442,-0.610
H19,0.750,-3.909,-0.279
H20,1.563,-4.517,2.155
H21,0.921,-2.630,3.866

## O=C(O)N(c1ccc(Cl)cc1)c1cccs1

Bonds of each atom but hydrogen, with their lengths:
O1: C2 1.209
C2: O1 1.209, O3 1.349, N4 1.364
O3: C2 1.349, H17 0.963
N4: C2 1.364, C5 1.433, C12 1.408
C5: N4 1.433, C6 1.387, C11 1.389
C6: C5 1.387, C7 1.389, H18 1.081
C7: C6 1.389, C8 1.389, H19 1.079
C8: C7 1.389, Cl9 1.729, C10 1.389
Cl9: C8 1.729
C10: C8 1.389, C11 1.389, H20 1.079
C11: C5 1.389, C10 1.389, H21 1.080
C12: N4 1.408, C13 1.370, S16 1.726
C13: C12 1.370, C14 1.421, H22 1.078
C14: C13 1.421, C15 1.362, H23 1.079
C15: C14 1.362, S16 1.716, H24 1.077
S16: C12 1.726, C15 1.716

Double bond: O1=C2
Aromatic bonds: C5:C6, C5:C11, C6:C7, C7:C8, C8:C10, C10:C11, C12:C13, C12:S16, C13:C14, C14:C15, C15:S16

Angles: O1–C2–O3 124°, O1–C2–N4 125°, O3–C2–N4 112°, C2–N4–C5 121°, C2–N4–C12 121°, C5–N4–C12 117°, N4–C5–C6 120°, N4–C5–C11 120°, C6–C5–C11 121°, C5–C6–C7 120°, C6–C7–C8 119°, C7–C8–Cl9 119°, C7–C8–C10 121°, Cl9–C8–C10 119°, C8–C10–C11 119°, C5–C11–C10 120°, N4–C12–C13 125°, N4–C12–S16 123°, C13–C12–S16 112°, C12–C13–C14 112°, C13–C14–C15 113°, C14–C15–S16 112°, C12–S16–C15 91°

atom,x (Å),y (Å),z (Å)
O1,-0.466,-3.039,1.475
C2,-0.256,-1.852,1.564
O3,-0.090,-1.211,2.739
N4,-0.156,-0.995,0.508
C5,0.098,0.401,0.707
C6,1.405,0.866,0.723
C7,1.655,2.222,0.893
C8,0.583,3.093,1.039
Cl9,0.887,4.782,1.250
C10,-0.729,2.636,1.018
C11,-0.969,1.279,0.846
C12,-0.289,-1.446,-0.819
C13,-0.202,-0.646,-1.928
C14,-0.374,-1.382,-3.131
C15,-0.586,-2.708,-2.905
S16,-0.583,-3.096,-1.233
H17,-0.184,-1.895,3.411
H18,2.221,0.167,0.605
H19,2.665,2.602,0.913
H20,-1.544,3.333,1.133
H21,-1.979,0.897,0.821
H22,-0.022,0.416,-1.884
H23,-0.339,-0.938,-4.114
H24,-0.746,-3.490,-3.628

## O=C[C@@H]1CCC(=O)N1

Bonds of each atom but hydrogen, with their lengths:
O1: C2 1.205
C2: O1 1.205, C3 1.509, H9 1.107
C3: C2 1.509, C4 1.544, N8 1.445, H10 1.093
C4: C3 1.544, C5 1.525, H11 1.085, H12 1.092
C5: C4 1.525, C6 1.519, H13 1.086, H14 1.091
C6: C5 1.519, O7 1.208, N8 1.374
O7: C6 1.208
N8: C3 1.445, C6 1.374, H15 1.008

Double bonds: O1=C2, C6=O7

Angles: O1–C2–C3 124°, C2–C3–C4 110°, C2–C3–N8 111°, C4–C3–N8 102°, C3–C4–C5 104°, C4–C5–C6 104°, C5–C6–O7 128°, C5–C6–N8 107°, O7–C6–N8 126°, C3–N8–C6 114°

atom,x (Å),y (Å),z (Å)
O1,-0.558,-1.696,-2.600
C2,-0.455,-0.687,-1.949
C3,0.207,-0.620,-0.595
C4,-0.860,-0.433,0.505
C5,-0.160,0.420,1.558
C6,0.913,1.169,0.787
O7,1.592,2.090,1.174
N8,0.996,0.582,-0.452
H9,-0.873,0.277,-2.296
H10,0.789,-1.533,-0.444
H11,-1.223,-1.389,0.869
H12,-1.706,0.116,0.085
H13,-0.812,1.116,2.077
H14,0.347,-0.190,2.307
H15,1.800,0.777,-1.027

## CO/C(C[SiH3])=N\CCCO

Bonds of each atom but hydrogen, with their lengths:
C1: O2 1.424, H11 1.087, H12 1.089, H13 1.085
O2: C1 1.424, C3 1.359
C3: O2 1.359, C4 1.496, N6 1.270
C4: C3 1.496, Si5 1.882, H14 1.094, H15 1.093
Si5: C4 1.882, H16 1.472, H17 1.472, H18 1.480
N6: C3 1.270, C7 1.461
C7: N6 1.461, C8 1.527, H19 1.091, H20 1.091
C8: C7 1.527, C9 1.520, H21 1.093, H22 1.091
C9: C8 1.520, O10 1.415, H23 1.089, H24 1.097
O10: C9 1.415, H25 0.964

Double bond: C3=N6

Angles: C1–O2–C3 119°, O2–C3–C4 120°, O2–C3–N6 120°, C4–C3–N6 120°, C3–C4–Si5 111°, C3–N6–C7 119°, N6–C7–C8 111°, C7–C8–C9 113°, C8–C9–O10 113°

atom,x (Å),y (Å),z (Å)
C1,2.789,-1.269,0.489
O2,1.375,-1.243,0.326
C3,0.698,-0.098,0.604
C4,1.449,1.141,0.977
Si5,0.260,2.531,1.419
N6,-0.570,-0.067,0.539
C7,-1.284,-1.280,0.147
C8,-1.485,-1.345,-1.365
C9,-2.345,-0.214,-1.905
O10,-1.724,1.055,-1.819
H11,3.275,-0.527,-0.139
H12,3.071,-1.114,1.529
H13,3.098,-2.261,0.178
H14,2.095,1.455,0.152
H15,2.112,0.951,1.825
H16,-0.570,2.162,2.577
H17,-0.573,2.915,0.268
H18,1.095,3.694,1.792
H19,-0.763,-2.174,0.492
H20,-2.260,-1.245,0.633
H21,-1.971,-2.294,-1.604
H22,-0.514,-1.335,-1.863
H23,-2.552,-0.378,-2.961
H24,-3.306,-0.207,-1.377
H25,-1.404,1.148,-0.914

## CSC[C@@](N)(O)CCO

Bonds of each atom but hydrogen, with their lengths:
C1: S2 1.799, H10 1.087, H11 1.087, H12 1.088
S2: C1 1.799, C3 1.814
C3: S2 1.814, C4 1.527, H13 1.090, H14 1.088
C4: C3 1.527, N5 1.456, O6 1.421, C7 1.527
N5: C4 1.456, H15 1.013, H16 1.014
O6: C4 1.421, H17 0.965
C7: C4 1.527, C8 1.522, H18 1.092, H19 1.091
C8: C7 1.522, O9 1.412, H20 1.097, H21 1.090
O9: C8 1.412, H22 0.968

Angles: C1–S2–C3 99°, S2–C3–C4 110°, C3–C4–N5 109°, C3–C4–O6 110°, C3–C4–C7 112°, N5–C4–O6 113°, N5–C4–C7 109°, O6–C4–C7 105°, C4–C7–C8 115°, C7–C8–O9 114°

atom,x (Å),y (Å),z (Å)
C1,1.710,-2.785,-1.193
S2,0.079,-2.253,-0.650
C3,0.487,-0.547,-0.189
C4,-0.641,0.064,0.640
N5,-1.830,0.166,-0.195
O6,-0.854,-0.704,1.816
C7,-0.274,1.457,1.147
C8,0.125,2.460,0.074
O9,-0.905,2.742,-0.850
H10,2.040,-2.194,-2.043
H11,1.623,-3.826,-1.494
H12,2.427,-2.706,-0.379
H13,1.395,-0.561,0.413
H14,0.655,0.038,-1.091
H15,-2.038,-0.717,-0.646
H16,-2.621,0.402,0.394
H17,-0.822,-1.637,1.573
H18,-1.135,1.838,1.701
H19,0.545,1.345,1.859
H20,1.025,2.112,-0.447
H21,0.385,3.401,0.558
H22,-1.377,1.909,-0.994